Calculated geometry (gas phase, Å, at the energy minimum)

33
C10H16N2O3S2
C 2.64 -2.69 1.90
O 3.06 -0.59 0.83
H 0.90 3.47 0.48
H 2.66 -2.34 2.93
H 1.21 1.92 -1.43
C 0.28 1.92 -0.87
C -0.43 -1.11 -1.44
H 1.13 0.98 0.84
O -2.51 -3.13 -1.88
S -2.43 0.20 -0.00
H 1.55 -0.36 -1.18
H -2.08 3.20 -0.14
H 3.63 -3.04 1.64
H -0.53 1.76 -1.59
C 0.32 0.78 0.13
H -0.11 -2.06 -1.87
S -1.34 2.16 1.89
C 0.08 3.28 -0.21
C -1.24 3.36 0.54
H 1.93 -3.51 1.82
H -1.61 -2.07 0.12
H 0.10 4.06 -0.97
C -1.73 -1.33 -0.67
H -0.63 -0.41 -2.26
H 0.56 -2.43 0.46
N 1.06 -1.56 0.42
N -2.72 -1.96 -1.61
C 0.68 -0.55 -0.55
C -0.95 0.65 0.97
H -1.37 4.32 1.02
H -0.81 -0.11 1.74
O -3.63 -1.28 -2.05
C 2.30 -1.52 1.00

Structure: CC(=O)N[C@H]1C[C@H]([N+](=O)[O-])S[C@@H]2SCCC[C@@H]21

28
C14H10F3N
C 0.07 -2.49 0.56
C 2.65 0.11 2.63
H 3.33 0.73 3.20
H -0.52 -4.47 0.15
H 0.70 -0.75 -1.67
C -0.84 1.47 0.36
C 0.03 0.04 -1.36
C 2.65 -1.27 2.78
H -2.35 2.87 -0.26
H 1.75 1.73 1.54
C -1.68 2.08 -0.56
C -1.66 1.66 -1.89
F -2.72 1.62 -3.99
H 3.33 -1.75 3.47
F -3.74 2.64 -2.39
H -0.87 1.79 1.40
C 1.78 0.66 1.71
F -2.00 3.52 -3.29
H 0.99 -4.26 1.21
C 0.98 -1.55 1.23
N 1.84 -2.08 2.11
C 0.02 0.44 -0.02
C -2.53 2.35 -2.89
H -0.74 -2.06 -0.02
C 0.19 -3.82 0.64
H -0.78 0.33 -3.32
C 0.93 -0.17 0.98
C -0.80 0.64 -2.29

Structure: C=Cc1ncccc1-c1ccc(C(F)(F)F)cc1

28
C10H14N4
H 3.54 0.21 -1.69
H 2.12 2.18 -1.16
H 3.67 -2.67 -0.20
H -3.96 0.49 0.54
C 2.60 0.07 -1.16
H 3.87 -2.06 -1.83
H 0.71 -2.45 0.12
H -3.28 -0.13 2.06
H -3.16 3.13 0.07
H -3.42 3.41 1.81
N -0.36 1.89 0.19
H 1.90 -3.37 -2.41
C 3.13 -2.39 -1.10
C 1.81 1.18 -0.87
N -1.00 -0.18 0.76
H -4.31 1.29 2.08
H -1.81 3.63 1.09
C 1.01 -1.44 -0.14
H -1.53 -0.91 1.19
C 2.22 -1.23 -0.80
C -3.54 0.77 1.51
C 0.61 0.98 -0.21
C -1.28 1.16 0.77
C -2.72 3.04 1.06
N -2.40 1.66 1.39
N 2.36 -3.56 -1.53
C 0.24 -0.33 0.14
H 2.98 -4.35 -1.68

Structure: CN(C)c1nc2ccc(CN)cc2[nH]1